# Conformers of CC(=O)Nc1ccccc1NC(=O)c1ccc2c(c1)CCCC2 (calculated, gas phase, atoms numbered as in the SMILES, hydrogens last, machine-learned potential, ±0.4 kJ/mol)

{"conformer": "1", "shape": "C1-C2-N4-C5 -172°; C2-N4-C5-C6 130°; C9-C10-N11-C12 32°; C10-N11-C12-O13 4°; N11-C12-C14-C15 -163°; hydrogen bond N11-H···O3 1.84 Å", "relative_energy_kj_per_mol": 0.0}
{"conformer": "2", "shape": "C1-C2-N4-C5 -171°; C2-N4-C5-C6 130°; C9-C10-N11-C12 32°; C10-N11-C12-O13 6°; N11-C12-C14-C15 15°; hydrogen bond N11-H···O3 1.84 Å", "relative_energy_kj_per_mol": 0.2}
{"conformer": "3", "shape": "C1-C2-N4-C5 173°; C2-N4-C5-C6 -130°; C9-C10-N11-C12 -32°; C10-N11-C12-O13 -6°; N11-C12-C14-C15 -13°; hydrogen bond N11-H···O3 1.84 Å", "relative_energy_kj_per_mol": 1.3}
{"conformer": "4", "shape": "C1-C2-N4-C5 174°; C2-N4-C5-C6 -33°; C9-C10-N11-C12 -131°; C10-N11-C12-O13 -6°; N11-C12-C14-C15 -155°; hydrogen bond N4-H···O13 1.85 Å", "relative_energy_kj_per_mol": 1.8}
{"conformer": "5", "shape": "C1-C2-N4-C5 0°; C2-N4-C5-C6 -100°; C9-C10-N11-C12 10°; C10-N11-C12-O13 -6°; N11-C12-C14-C15 158°", "relative_energy_kj_per_mol": 9.4}